# Bond lengths and angles (calculated, gas phase, atoms numbered as in the SMILES, hydrogens last)

## CCC/N=C\C(=O)OC

bond: length (Å)
C1-C2: 1.521
C2-C3: 1.524
C3-N4: 1.456
N4=C5: 1.269
C5-C6: 1.504
C6=O7: 1.205
C6-O8: 1.341
O8-C9: 1.432

angle: value (degrees)
C1-C2-C3: 111.3
C2-C3-N4: 109.8
C3-N4-C5: 121.7
N4-C5-C6: 127.6
C5-C6-O7: 126.9
C5-C6-O8: 109.2
O7-C6-O8: 123.9
C6-O8-C9: 114.5

## CCC/N=C/C(C)=O

bond: length (Å)
C1-C2: 1.521
C2-C3: 1.523
C3-N4: 1.452
N4=C5: 1.268
C5-C6: 1.496
C6-C7: 1.499
C6=O8: 1.214

angle: value (degrees)
C1-C2-C3: 112.6
C2-C3-N4: 110.2
C3-N4-C5: 117.6
N4-C5-C6: 120.7
C5-C6-C7: 118.0
C5-C6-O8: 118.6
C7-C6-O8: 123.4

## CCC/N=C\C(C)=O

bond: length (Å)
C1-C2: 1.521
C2-C3: 1.524
C3-N4: 1.456
N4=C5: 1.271
C5-C6: 1.509
C6-C7: 1.505
C6=O8: 1.212

angle: value (degrees)
C1-C2-C3: 111.3
C2-C3-N4: 109.9
C3-N4-C5: 121.3
N4-C5-C6: 128.5
C5-C6-C7: 115.0
C5-C6-O8: 122.5
C7-C6-O8: 122.5

## CCC/N=C/C1CC1

bond: length (Å)
C1-C2: 1.521
C2-C3: 1.521
C3-N4: 1.451
N4=C5: 1.268
C5-C6: 1.469
C6-C7: 1.510
C7-C8: 1.494
C8-C6: 1.510

angle: value (degrees)
C1-C2-C3: 111.8
C2-C3-N4: 110.7
C3-N4-C5: 117.3
N4-C5-C6: 122.3
C5-C6-C7: 118.2
C5-C6-C8: 118.1
C7-C6-C8: 59.3
C6-C7-C8: 60.4
C7-C8-C6: 60.3

## CCC/N=C\C1CC1

bond: length (Å)
C1-C2: 1.521
C2-C3: 1.519
C3-N4: 1.461
N4=C5: 1.271
C5-C6: 1.475
C6-C7: 1.512
C7-C8: 1.491
C8-C6: 1.514

angle: value (degrees)
C1-C2-C3: 112.4
C2-C3-N4: 110.2
C3-N4-C5: 118.4
N4-C5-C6: 128.8
C5-C6-C7: 117.3
C5-C6-C8: 117.0
C7-C6-C8: 59.0
C6-C7-C8: 60.6
C7-C8-C6: 60.4

## CCC/N=C/C=O

bond: length (Å)
C1-C2: 1.521
C2-C3: 1.523
C3-N4: 1.451
N4=C5: 1.269
C5-C6: 1.484
C6=O7: 1.209

angle: value (degrees)
C1-C2-C3: 112.5
C2-C3-N4: 110.2
C3-N4-C5: 117.8
N4-C5-C6: 118.4
C5-C6-O7: 122.6